**Computed enthalpies of isomers (gas phase, 298.15 K)**

**C7H7Br (±0.008 eV)**

| isomer | enthalpy above the lowest of these (eV) |
| --- | --- |
| C#C/C=C\[C@H]1C[C@H]1Br | 0.000 |
| C#C/C=C/[C@H]1C[C@@H]1Br | 0.041 |
| C#C/C=C\[C@H]1C[C@@H]1Br | 0.060 |
| C#C/C=C/[C@H]1C[C@H]1Br | 0.085 |

**C12H22Si (±0.02 eV)**

| isomer | enthalpy above the lowest of these (eV) |
| --- | --- |
| CC(C)[C@@H]1C=C[C@@H]([Si](C)(C)C)C=C1 | 0.000 |
| C=C(C)[C@H]1C=CCC[C@@H]1[Si](C)(C)C | 0.203 |

**C6H13NO2S2 (±0.009 eV)**

| isomer | enthalpy above the lowest of these (eV) |
| --- | --- |
| CS(=O)(=O)[C@H]1CCC[C@H](S)N1 | 0.000 |
| CS(=O)(=O)[C@H]1CCC[C@@H](S)N1 | 0.012 |

**C10H14O4 (±0.01 eV)**

| isomer | enthalpy above the lowest of these (eV) |
| --- | --- |
| C=C(CO/C=C\CC(C)=O)OC(C)=O | 0.000 |
| C=C(CO/C=C/CC(C)=O)OC(C)=O | 0.084 |